Tautomeric equilibria (computed, isolated molecules, 298.15 K, ±0.4 kcal/mol)

tautomer A: tautomer B, ΔH (A to B) (kcal/mol), ΔG (A to B) (kcal/mol), B at equilibrium (%)
OC1=CC(Br)CN1Cl: O=C1CC(Br)CN1Cl, -18.7, -18.8, >99
OC1=CC(Br)CN1F: O=C1CC(Br)CN1F, -13.6, -13.1, >99
OC1=CC(Br)CN1O: O=C1CC(Br)CN1O, -18.4, -18.6, >99
OC1=CC(Br)CN1S: O=C1CC(Br)CN1S, -18.8, -19.2, >99
OC1=CC(Br)CN1c1ccccc1: O=C1CC(Br)CN1c1ccccc1, -23.6, -23.5, >99
OC1=CC(C(F)(F)F)CN1: O=C1CC(C(F)(F)F)CN1, -24.9, -24.8, >99
OC1=NCC(C(F)(F)F)C1: O=C1CC(C(F)(F)F)CN1, -10.5, -10.7, >99